Calculated positions (Å), displacements from the relaxed shape (Å), forces (eV/Å, ±0.009) and work on the way back, half of force times distance (eV), distorted molecules. Atoms in the order of the SMILES, hydrogens last

**N=C(CC(N)=O)OCc1ccccc1**

atom	x (Å)	y (Å)	z (Å)	dx (Å)	dy (Å)	dz (Å)	Fx (eV/Å)	Fy (eV/Å)	Fz (eV/Å)	work (eV)
N1	-1.229	1.279	1.822	-0.016	0.048	0.088	4.058	1.109	-2.231	0.104
C2	-0.255	0.450	1.941	0.023	0.031	-0.075	-2.889	-1.986	3.510	0.196
C3	-0.343	-0.887	2.764	0.027	-0.028	-0.029	-0.712	1.345	0.332	0.033
C4	-0.557	-2.105	1.927	-0.093	0.014	-0.008	2.921	-4.626	2.993	0.180
N5	-0.742	-1.931	0.644	0.008	0.015	0.023	-0.652	2.842	-0.252	-0.016
O6	-0.329	-3.296	2.419	0.010	-0.082	-0.026	-1.422	4.180	-1.543	0.158
O7	0.978	0.585	1.622	0.002	-0.010	0.068	2.090	1.544	-2.692	0.097
C8	1.153	1.578	0.502	0.007	-0.031	-0.041	0.551	1.183	3.573	0.090
C9	0.720	1.113	-0.735	0.000	0.040	0.059	-0.133	-3.362	-6.588	0.262
C10	1.563	0.160	-1.464	0.045	0.034	-0.024	-2.228	0.653	0.384	0.044
C11	1.085	-0.467	-2.703	-0.030	-0.039	-0.055	1.755	2.562	3.900	0.184
C12	-0.071	0.009	-3.193	0.020	0.046	0.031	-1.779	0.063	-0.834	0.029
C13	-0.933	0.964	-2.528	-0.045	0.056	0.060	0.371	-2.381	-4.357	0.206
C14	-0.509	1.531	-1.431	-0.023	0.072	-0.057	3.183	-0.829	4.034	0.181
H15	-2.035	0.891	2.131	0.042	-0.035	-0.037	-2.939	-1.420	1.385	0.062
H16	-1.190	-0.803	3.437	0.061	0.043	0.004	-0.305	0.011	0.090	0.009
H17	0.521	-0.987	3.448	0.014	-0.005	0.023	-0.249	-0.152	-0.809	0.011
H18	-0.702	-2.706	0.096	0.028	0.060	0.054	0.054	-2.479	-1.795	0.122
H19	-0.638	-1.026	0.199	0.051	0.023	0.027	-0.185	-0.333	0.142	0.007
H20	2.189	1.834	0.532	-0.023	0.011	-0.027	0.628	-0.053	0.089	0.009
H21	0.570	2.420	0.791	-0.011	-0.076	-0.026	-0.269	0.840	0.385	0.035
H22	2.503	-0.133	-0.998	0.051	0.047	-0.009	-0.149	-0.038	-0.199	0.004
H23	1.752	-1.136	-3.159	0.012	0.024	-0.018	0.314	-0.867	-0.837	0.001
H24	-0.331	-0.444	-4.132	0.075	0.023	0.032	-0.718	0.208	-0.311	0.030
H25	-1.867	1.202	-3.041	-0.042	-0.011	-0.008	0.263	0.075	0.450	0.008
H26	-1.137	2.070	-0.833	-0.026	-0.105	0.028	-1.561	1.909	1.183	0.063

Sum of the work: 2.108 eV. Energy above the relaxed shape: 2.146 eV

**C/C(=C\B(O)O)c1ccc([N+](=O)[O-])cc1**

atom	x (Å)	y (Å)	z (Å)	dx (Å)	dy (Å)	dz (Å)	Fx (eV/Å)	Fy (eV/Å)	Fz (eV/Å)	work (eV)
C1	-0.018	-1.073	-2.239	0.004	-0.049	-0.054	0.558	2.281	4.115	0.166
C2	-0.642	-0.458	-0.982	-0.035	0.003	-0.061	1.118	-0.745	2.051	0.083
C3	-1.943	-0.423	-0.656	-0.014	-0.046	0.014	-0.196	-0.284	-1.463	0.002
B4	-3.217	-0.846	-1.532	-0.085	-0.006	0.014	5.046	-0.630	-0.658	0.217
O5	-3.094	-1.508	-2.708	-0.121	-0.014	0.023	4.477	0.619	1.789	0.255
O6	-4.378	-0.577	-1.119	0.042	0.026	0.026	-5.644	1.655	2.676	0.062
C7	0.376	0.001	0.170	0.007	-0.040	0.090	-0.490	1.017	-8.404	0.400
C8	0.158	-0.084	1.447	0.028	0.024	-0.004	-5.267	-3.233	2.945	0.118
C9	0.976	0.347	2.372	-0.054	-0.017	-0.021	3.516	1.897	4.542	0.159
C10	2.132	0.980	1.936	-0.052	-0.011	-0.015	0.302	0.012	0.753	0.014
N11	3.132	1.496	2.927	-0.011	0.002	-0.012	0.170	-1.022	1.595	0.012
O12	2.947	1.278	4.154	0.065	-0.046	0.033	-0.417	0.289	-2.037	0.054
O13	4.153	2.019	2.514	0.006	-0.034	-0.007	-0.353	0.152	-0.398	0.002
C14	2.412	1.090	0.581	-0.053	-0.057	-0.022	2.669	2.240	0.835	0.144
C15	1.493	0.713	-0.345	-0.065	0.054	-0.020	-0.340	-1.647	1.340	0.047
H16	-0.700	-1.539	-2.780	0.077	-0.027	0.009	-3.014	-2.048	-2.404	0.099
H17	0.389	-0.278	-2.753	-0.037	-0.050	0.030	1.094	1.494	-1.509	0.080
H18	0.740	-1.712	-1.913	-0.032	0.021	0.037	1.280	-1.091	0.254	0.027
H19	-2.101	0.040	0.294	0.092	-0.065	0.024	-0.541	0.198	0.612	0.024
H20	-3.816	-1.688	-3.195	0.007	0.016	-0.071	-3.814	-0.769	-2.109	-0.055
H21	-4.515	-0.118	-0.267	-0.032	0.013	0.049	0.423	-0.532	-1.037	0.036
H22	-0.751	-0.614	1.869	0.011	0.008	0.088	0.950	0.549	-1.011	0.037
H23	0.831	0.215	3.485	-0.029	-0.029	0.034	0.019	0.210	-1.561	0.030
H24	3.397	1.609	0.368	0.021	-0.031	0.067	-1.384	-0.744	-0.125	0.007
H25	1.740	0.764	-1.373	-0.033	-0.011	0.003	-0.164	0.132	-0.792	-0.001

Sum of the work: 2.019 eV. Energy above the relaxed shape: 1.979 eV

**FC(F)(F)/C=C/OCCCl**

atom	x (Å)	y (Å)	z (Å)	dx (Å)	dy (Å)	dz (Å)	Fx (eV/Å)	Fy (eV/Å)	Fz (eV/Å)	work (eV)
F1	-3.336	-1.335	0.514	0.001	0.060	0.074	-1.692	-1.058	-1.848	0.101
C2	-2.452	-0.855	1.332	-0.016	0.012	0.051	1.631	0.386	-1.153	0.040
F3	-2.127	-1.873	2.119	-0.019	-0.051	-0.040	0.175	0.139	1.193	0.029
F4	-3.099	0.113	1.956	-0.023	0.020	-0.009	0.029	0.463	1.433	0.002
C5	-1.278	-0.319	0.577	-0.015	0.006	0.026	1.180	0.517	-0.254	0.011
C6	0.003	-0.771	0.766	0.040	0.026	-0.022	-7.181	-0.827	2.270	0.179
O7	1.040	-0.394	0.222	-0.066	0.009	0.020	5.114	1.890	-2.419	0.184
C8	0.930	0.648	-0.733	-0.063	0.028	0.045	2.408	-1.099	-1.091	0.116
C9	2.350	0.849	-1.301	-0.043	-0.023	-0.018	0.022	0.055	0.287	0.004
Cl10	2.317	2.159	-2.480	-0.018	0.029	0.057	-0.250	0.276	-0.550	0.009
H11	-1.512	0.499	-0.124	-0.028	0.045	0.036	0.038	-0.597	0.500	0.005
H12	0.106	-1.528	1.489	-0.036	0.050	-0.021	0.496	-0.941	0.726	0.040
H13	0.608	1.559	-0.296	0.034	0.034	0.037	-0.636	0.726	0.408	-0.009
H14	0.341	0.289	-1.548	-0.002	-0.002	0.044	-0.935	0.108	-0.389	0.008
H15	3.009	1.240	-0.550	-0.030	0.015	-0.065	0.245	-0.235	0.565	0.024
H16	2.829	-0.019	-1.781	0.016	0.005	-0.054	-0.642	0.198	0.322	0.013

Sum of the work: 0.756 eV. Energy above the relaxed shape: 0.713 eV

**COc1ccc(NC(=S)Nc2ccco2)cc1**

atom	x (Å)	y (Å)	z (Å)	dx (Å)	dy (Å)	dz (Å)	Fx (eV/Å)	Fy (eV/Å)	Fz (eV/Å)	work (eV)
C1	-0.282	0.314	-4.926	0.176	-0.023	-0.070	-10.220	-3.373	1.284	0.906
O2	-0.036	-0.907	-4.255	0.115	-0.026	-0.054	0.213	1.509	0.790	0.029
C3	0.274	-0.722	-2.913	-0.080	0.074	0.033	0.201	-10.814	-4.581	0.484
C4	0.665	-2.043	-2.318	0.040	-0.027	0.001	-2.292	2.187	-1.830	0.076
C5	1.012	-2.140	-1.075	-0.114	-0.102	-0.045	2.930	3.527	5.274	0.466
C6	1.419	-0.796	-0.219	0.027	0.049	0.136	-5.799	-1.721	-13.760	1.056
N7	1.831	-0.808	0.929	-0.094	0.065	-0.030	7.665	-1.895	11.884	0.600
C8	1.196	-0.361	2.125	-0.129	0.049	0.032	1.205	-0.667	-2.115	0.128
S9	1.982	-0.396	3.635	-0.143	0.044	0.090	-0.719	-0.091	-1.984	0.040
N10	-0.064	0.077	1.785	-0.124	0.036	-0.116	10.495	2.571	19.716	1.748
C11	-0.758	0.553	2.869	0.041	-0.047	0.037	-2.332	1.566	0.003	0.085
C12	-0.638	0.822	4.231	0.152	-0.041	0.069	-11.839	2.864	-8.711	1.259
C13	-2.099	1.488	4.555	-0.036	0.014	0.127	6.281	-4.913	-12.778	0.959
C14	-2.608	1.562	3.247	0.121	0.033	-0.008	-5.960	2.889	6.311	0.338
O15	-2.071	1.088	2.240	-0.108	0.094	-0.013	6.698	-3.497	-1.032	0.519
C16	1.116	0.311	-0.990	-0.023	-0.055	0.000	0.314	1.464	2.288	0.044
C17	0.527	0.313	-2.311	-0.079	-0.086	-0.034	2.239	9.691	3.806	0.570
H18	-1.277	0.966	-4.250	-0.064	0.067	0.054	2.820	-1.656	-1.603	0.189
H19	-0.969	0.007	-5.805	-0.118	-0.054	0.023	2.090	0.845	0.850	0.136
H20	0.401	0.994	-4.974	-0.033	0.042	0.009	4.567	3.489	-0.848	0.006
H21	0.403	-2.902	-2.840	-0.017	0.028	0.015	-0.212	-1.358	-1.240	0.027
H22	1.307	-2.955	-0.466	-0.007	0.026	0.069	-0.170	-1.383	-0.210	0.025
H23	2.893	-1.274	1.133	0.061	0.004	0.011	-3.950	1.634	-0.369	0.119
H24	-0.432	-0.045	1.085	-0.106	-0.019	0.114	-8.515	-2.874	-16.796	0.479
H25	0.027	0.662	4.824	0.018	0.013	-0.019	7.442	-1.956	6.436	0.007
H26	-2.379	1.823	5.354	0.045	0.002	-0.026	-3.230	3.611	8.484	0.179
H27	-3.638	1.856	2.948	0.058	-0.032	-0.010	0.584	0.342	0.930	-0.007
H28	1.315	1.264	-0.384	-0.048	-0.026	0.092	-0.346	-0.917	-1.543	0.051
H29	0.491	1.286	-2.896	0.078	-0.065	-0.152	-0.160	-1.074	1.339	0.073

Sum of the work: 10.589 eV. Energy above the relaxed shape: 10.200 eV